## Effects of one substituent, computed (gas phase, 298.15 K, ±0.02 eV)

### Bond dissociation enthalpy

substituent	molecule	product	bond dissociation enthalpy (eV)
2-oxopropyl	C=CC(CCO)OC(=O)CCC(C)=O	C=C[C](CCO)OC(=O)CCC(C)=O + [H]	3.690
H	C=CC(CCO)OC(C)=O	C=C[C](CCO)OC(C)=O + [H]	3.711
4-methoxyphenyl	C=CC(CCO)OC(=O)Cc1ccc(OC)cc1	C=C[C](CCO)OC(=O)Cc1ccc(OC)cc1 + [H]	3.769
hydroxy	C=CC(CCO)OC(=O)CO	C=C[C](CCO)OC(=O)CO + [H]	3.783
methylsulfonyl	C=CC(CCO)OC(=O)CS(C)(=O)=O	C=C[C](CCO)OC(=O)CS(C)(=O)=O + [H]	3.825
4-cyanophenyl	C=CC(CCO)OC(=O)Cc1ccc(C#N)cc1	C=C[C](CCO)OC(=O)Cc1ccc(C#N)cc1 + [H]	3.873

substituent	molecule	product	bond dissociation enthalpy (eV)
dimethylamino	CCSCN(C)C	C[CH]SCN(C)C + [H]	3.991
tert-butyl	CCSCC(C)(C)C	C[CH]SCC(C)(C)C + [H]	4.005
methoxymethyl	CCSCCOC	C[CH]SCCOC + [H]	4.011
H	CCSC	C[CH]SC + [H]	4.013
aminomethyl	CCSCCN	C[CH]SCCN + [H]	4.014
ethyl	CCCSCC	C[CH]SCCC + [H]	4.019
allyl	C=CCCSCC	C=CCCS[CH]C + [H]	4.020
phenyl	CCSCc1ccccc1	C[CH]SCc1ccccc1 + [H]	4.054
methylthio	CCSCSC	C[CH]SCSC + [H]	4.060
methoxycarbonyl	CCSCC(=O)OC	C[CH]SCC(=O)OC + [H]	4.066
carboxy	CCSCC(=O)O	C[CH]SCC(=O)O + [H]	4.074
acetamido	CCSCNC(C)=O	C[CH]SCNC(C)=O + [H]	4.091

### Deprotonation enthalpy

substituent	molecule	product	deprotonation enthalpy (eV)
4-cyanophenyl	C=C(C)CC(=O)CC(O)c1ccc(C#N)cc1	C=C(C)CC(=O)CC([O-])c1ccc(C#N)cc1	15.089
hydroxymethyl	C=C(C)CC(=O)CC(O)CO	C=C(C)CC(=O)CC([O-])CO	15.242
methoxy	C=C(C)CC(=O)CC(O)OC	C=C(C)CC(=O)CC([O-])OC	15.421
phenyl	C=C(C)CC(=O)CC(O)c1ccccc1	C=C(C)CC(=O)CC([O-])c1ccccc1	15.471
cyclopropyl	C=C(C)CC(=O)CC(O)C1CC1	C=C(C)CC(=O)CC([O-])C1CC1	15.736
H	C=C(C)CC(=O)CCO	C=C(C)CC(=O)CC[O-]	15.798